Bonds broken and formed, computed (isolated molecules, 298.15 K, bond dissociation enthalpies in kJ/mol, from a machine-learned potential, ±2 kJ/mol):

C#CCOC(=O)CC=O + ammonia (N) -> C#CCOC(=O)C(N)C=O + hydrogen ([H][H]); broken C-H in C#CCOC(=O)CC=O 380.2, N-H in ammonia (N) 448.6; formed C-N in C#CCOC(=O)C(N)C=O 326.0, H-H in hydrogen ([H][H]) 435.4; ΔH 828.8 - 761.4 = 67.4 kJ/mol